## Calculated geometry (isolated molecules, Å, at the energy minimum)

36
C11H18F3NO2S
H 0.283 2.218 2.900
H 1.367 0.126 2.453
H -1.039 -0.641 -3.063
H -2.287 -0.394 0.575
H 0.656 -0.618 -4.467
F 2.774 1.012 0.744
H -0.635 -1.879 -0.416
S -1.988 1.744 2.309
H 1.251 -2.095 2.912
C 1.385 -0.931 -3.724
C -1.847 -0.084 -0.372
N -0.561 -1.045 -2.278
C 0.467 0.562 0.550
C -0.835 1.040 -0.128
H -0.545 1.431 -1.106
H -2.142 -1.990 -1.304
H 2.089 -0.119 -3.548
C 0.353 0.245 2.053
H -2.444 2.455 0.115
C 1.623 1.495 0.261
H -0.442 0.952 3.900
C -1.517 2.187 0.622
O 1.427 -1.801 -1.502
O -0.349 -0.972 2.226
H -0.135 -2.980 2.239
C -0.332 1.318 2.881
H 0.790 -0.361 0.064
C -1.308 -1.328 -1.066
F 1.476 2.726 0.785
F 1.799 1.664 -1.059
H 1.001 -2.155 1.152
C 0.496 -2.104 2.121
C 0.764 -1.309 -2.404
H 1.945 -1.784 -4.099
H -0.885 3.073 0.652
H -2.655 0.342 -0.976

Structure: CO[C@@H]1CSC[C@H](CCNC(C)=O)[C@H]1C(F)(F)F

23
C10H9NO2S
H 0.464 1.491 1.629
O -0.627 -2.263 2.150
O -0.031 -0.368 3.192
C -0.251 -0.974 2.170
H 0.953 3.746 -2.817
C 0.092 0.747 -1.715
C 0.319 1.626 -2.825
H -0.721 -2.178 -0.234
S 0.070 1.284 -4.526
H -1.047 -3.885 3.264
N 0.729 2.757 -0.935
H -0.524 -1.168 -2.493
C -0.748 -2.859 3.445
C 0.701 2.835 -2.302
C 0.365 1.488 -0.545
H 0.972 3.507 -0.316
C -0.417 -1.149 -0.348
H 0.203 -2.822 3.969
C -0.306 -0.591 -1.605
H -1.498 -2.337 4.033
H 1.183 0.566 -4.726
C 0.256 0.936 0.725
C -0.137 -0.392 0.809

Structure: COC(=O)c1ccc2c(S)c[nH]c2c1

22
C8H11NO2
H -0.423 -1.403 -1.629
C -1.624 1.959 -3.375
H -1.381 -0.237 -0.713
O 1.050 0.817 0.299
H -1.331 -1.013 2.771
H 1.591 -0.495 2.672
H 1.489 -1.129 -0.204
C 1.171 -1.413 2.247
N 0.108 -1.147 1.286
H -0.677 0.561 2.284
C 0.600 -0.570 0.092
H 1.970 -1.971 1.761
O 1.051 2.746 -0.839
C -0.985 -0.425 1.924
H -1.822 -0.304 1.242
C -0.799 1.401 -2.698
H 0.773 -2.021 3.058
C -0.382 -0.475 -1.067
C 0.168 0.703 -1.868
H -2.342 2.464 -3.972
C 0.792 1.583 -0.780
H 1.005 0.370 -2.491

Structure: C#C[C@@H]1C[C@H](N(C)C)OC1=O

22
C8H11N3
H -0.775 -1.396 -2.089
C -1.098 -1.486 1.379
H -1.308 0.997 -2.506
N -0.622 2.017 2.302
N -0.213 0.263 -0.891
H 2.223 1.724 0.992
H 1.202 -0.441 0.467
H -1.363 -2.875 -0.335
H 1.218 2.547 -0.189
C 0.210 1.893 1.508
C -0.690 -1.051 -1.062
H 1.901 0.291 -0.971
H -1.968 -1.931 1.862
C -0.297 1.048 -2.111
H -1.178 -0.404 1.484
C 1.085 0.375 -0.240
H 0.404 0.695 -2.879
N 1.062 -2.265 2.647
C 0.095 -1.927 2.109
C 1.251 1.704 0.499
C -1.058 -1.873 -0.074
H -0.080 2.093 -1.900

Structure: CN(/C=C\CC#N)CCC#N

19
C5H10O2S2
H -0.088 -2.406 2.428
H 2.068 0.105 -0.622
H -0.522 0.262 0.992
O -1.315 2.143 -0.309
C -0.910 1.724 -1.369
H 0.680 2.695 0.767
O -0.933 -1.756 -0.966
C -0.772 -2.414 1.581
H -1.112 -3.427 1.385
S 0.090 -1.864 0.107
C 1.173 0.650 -0.315
H 1.049 -0.317 1.607
H 0.079 0.028 -2.075
H -1.623 -1.757 1.751
S 1.862 2.150 0.457
H -1.491 1.896 -2.291
C 0.363 0.956 -1.571
C 0.429 -0.194 0.718
H 0.973 1.529 -2.275

Structure: C[S@@](=O)C[C@H](S)CC=O

20
C7H10O3
O 1.923 1.896 1.116
H -0.971 -1.340 0.978
H -2.692 2.167 -1.310
O 3.395 0.256 1.434
C -0.359 -0.019 -1.321
O 0.281 0.438 -0.192
H 2.004 -0.567 -0.713
C 1.438 -0.289 0.183
C 1.128 -1.518 0.987
H -1.998 -0.029 -2.550
H 1.073 1.960 0.658
C -1.600 0.352 -1.620
C -2.457 1.244 -0.781
H -1.964 1.501 0.153
H -0.271 -2.795 1.883
H 1.996 -2.076 1.313
H 0.229 -0.678 -1.946
C -0.106 -1.903 1.298
C 2.356 0.640 0.979
H -3.404 0.758 -0.546

Structure: C=C[C@@H](O/C=C\C)C(=O)O